## Computed bonds broken and formed (gas phase, 298.15 K, bond dissociation enthalpies in kcal/mol, ±0.5 kcal/mol)

CC=CC1CC1Cl + hydrogen bromide (Br) -> ClC1CC1C=CBr + methane (C); broken C-C in CC=CC1CC1Cl 102.6, Br-H in hydrogen bromide (Br) 87.2; formed C-Br in ClC1CC1C=CBr 81.8, C-H in methane (C) 104.7; ΔH 189.8 - 186.5 = 3.3 kcal/mol